Geometry and vibrations (calculated, isolated molecules, Å, at the energy minimum)

**C[C@H](Cl)c1nc(F)c(CP(C)C)c(OCCNc2nnns2)n1, C12H17ClFN6OPS**

Harmonic vibrations (cm^-1): 14, 23, 34, 53, 60, 64, 64, 76, 86, 98, 126, 156, 182, 197, 200, 205, 218, 234, 250, 252, 265, 273, 279, 307, 327, 338, 372, 393, 428, 448, 512, 532, 543, 568, 590, 630, 649, 661, 671, 678, 694, 700, 711, 722, 739, 747, 764, 803, 815, 822, 842, 876, 900, 904, 938, 946, 967, 970, 1013, 1023, 1081, 1090, 1102, 1124, 1126, 1180, 1195, 1208, 1243, 1248, 1267, 1286, 1301, 1303, 1321, 1333, 1336, 1346, 1375, 1404, 1411, 1441, 1445, 1460, 1462, 1465, 1467, 1472, 1476, 1481, 1495, 1496, 1503, 1517, 1590, 1611, 1656, 3028, 3030, 3048, 3048, 3054, 3084, 3114, 3115, 3118, 3122, 3128, 3129, 3129, 3137, 3150, 3152, 3401
Zero-point energy: 189.1 kcal/mol
Entropy at 298.15 K (vibrations below 60 cm^-1 counted as 60): 687.1 J/(mol K)
Rotational constants (GHz): 0.247, 0.189, 0.140

40
C[C@H](Cl)c1nc(F)c(CP(C)C)c(OCCNc2nnns2)n1 C12H17ClFN6OPS
C 0.307 -1.044 -3.716
N -3.471 1.148 -2.043
H 2.541 2.769 1.286
C -1.139 -0.640 -3.899
C 2.128 -0.106 1.591
S -3.700 -0.139 -0.944
C 1.692 -0.415 0.197
H -1.778 -1.219 -3.236
N -2.099 0.035 1.260
N 0.119 -1.410 -1.322
N 1.882 -0.071 -2.176
H 1.012 3.515 1.807
H 2.068 -1.001 2.210
F 3.338 0.907 -0.785
H 3.156 0.256 1.595
H 2.982 1.746 3.678
H 1.478 2.340 4.408
H 0.966 -0.497 -4.382
C 1.939 1.503 3.885
Cl 0.519 -2.779 -4.138
H -1.288 0.500 1.664
H -2.028 -1.454 2.669
H -1.257 0.418 -3.664
H -1.628 -2.283 -0.257
N -2.561 1.930 -1.622
N -1.965 1.623 -0.455
C -1.363 -2.276 0.796
C 2.277 0.119 -0.933
C 0.801 -0.832 -2.312
O -0.020 -1.802 0.952
H 1.043 2.539 0.347
H -1.447 -0.810 -4.928
C -2.265 -1.360 1.611
C 0.576 -1.214 -0.099
H -1.395 -3.292 1.184
P 1.007 1.168 2.344
C 1.460 2.633 1.349
H 1.897 0.633 4.539
C -2.480 0.519 0.064
H -3.307 -1.656 1.477

**CO[C@](O)(CNC(C)=O)c1ccc(C)cc1, C12H17NO3**

Harmonic vibrations (cm^-1): 22, 28, 44, 53, 63, 85, 103, 131, 173, 179, 211, 228, 271, 289, 333, 348, 366, 402, 417, 454, 468, 492, 528, 574, 620, 629, 648, 655, 677, 735, 757, 812, 832, 857, 863, 970, 975, 986, 995, 1008, 1018, 1042, 1064, 1065, 1092, 1121, 1124, 1142, 1185, 1189, 1199, 1233, 1240, 1258, 1303, 1320, 1333, 1336, 1388, 1410, 1417, 1433, 1468, 1472, 1480, 1486, 1495, 1496, 1498, 1502, 1526, 1551, 1572, 1624, 1664, 1714, 3030, 3038, 3061, 3080, 3104, 3106, 3128, 3141, 3146, 3147, 3151, 3167, 3173, 3187, 3218, 3568, 3667
Zero-point energy: 174.2 kcal/mol
Entropy at 298.15 K (vibrations below 60 cm^-1 counted as 60): 552.8 J/(mol K)
Rotational constants (GHz): 1.306, 0.258, 0.249

33
CO[C@](O)(CNC(C)=O)c1ccc(C)cc1 C12H17NO3
C 3.565 -3.225 -1.887
H 3.009 -2.555 0.688
C 1.747 -1.519 -2.267
O -0.733 1.476 -0.939
H -1.684 1.663 -0.861
H -4.087 1.955 2.872
H -5.292 1.962 1.571
H 1.379 -0.901 1.514
C 0.821 -0.587 -1.803
C 1.212 2.196 0.914
H 2.079 1.642 0.550
H 3.553 -4.138 -1.293
H 1.846 -1.687 -3.332
C 2.548 -2.240 -1.386
C -4.266 2.211 1.831
H -4.137 3.282 1.691
N -2.484 0.613 1.425
H -2.348 0.640 2.418
C 0.679 -0.358 -0.440
C -1.559 -0.173 0.634
H 3.376 -3.490 -2.925
C 1.475 -1.081 0.451
H -2.091 -0.607 -0.212
H -1.190 -0.979 1.264
O 0.134 1.323 1.214
C -0.359 0.616 0.091
H 1.467 2.695 1.844
H 0.917 2.931 0.167
O -3.405 1.686 -0.332
H 0.211 -0.027 -2.495
C -3.350 1.491 0.879
H 4.571 -2.808 -1.827
C 2.396 -2.006 -0.017

**CC(=O)Nc1[nH]c2ncccc2c1C[C@H](C(C)=O)C1CCCCC1, C19H25N3O2**

Harmonic vibrations (cm^-1): 18, 32, 37, 43, 54, 69, 78, 86, 105, 124, 125, 145, 151, 186, 198, 207, 233, 279, 304, 318, 331, 336, 346, 372, 415, 441, 444, 465, 490, 518, 524, 545, 577, 592, 598, 612, 621, 639, 672, 701, 706, 752, 764, 784, 790, 799, 802, 810, 861, 887, 900, 907, 917, 936, 937, 957, 974, 982, 992, 1008, 1026, 1029, 1042, 1055, 1061, 1064, 1081, 1096, 1118, 1128, 1139, 1162, 1171, 1197, 1202, 1223, 1236, 1254, 1263, 1285, 1288, 1297, 1304, 1327, 1335, 1343, 1350, 1374, 1381, 1387, 1388, 1390, 1393, 1395, 1399, 1409, 1415, 1450, 1475, 1480, 1484, 1486, 1488, 1491, 1493, 1495, 1498, 1510, 1511, 1532, 1537, 1613, 1627, 1688, 1740, 1744, 3001, 3013, 3016, 3017, 3019, 3022, 3024, 3047, 3049, 3059, 3064, 3068, 3078, 3078, 3084, 3095, 3123, 3140, 3157, 3160, 3170, 3179, 3206, 3533, 3610
Zero-point energy: 262.8 kcal/mol
Entropy at 298.15 K (vibrations below 60 cm^-1 counted as 60): 664.7 J/(mol K)
Rotational constants (GHz): 0.305, 0.163, 0.117

49
CC(=O)Nc1[nH]c2ncccc2c1C[C@H](C(C)=O)C1CCCCC1 C19H25N3O2
H -0.205 2.715 -1.680
N -1.599 0.729 -4.778
H 2.127 0.753 4.279
H -1.662 -5.529 -1.454
C -1.574 -1.266 -1.900
H 0.565 -0.733 3.052
C 1.845 2.966 2.624
C 1.084 2.590 3.891
C 0.535 0.348 2.892
C 1.176 -1.508 0.512
H 1.361 0.339 -0.481
H 1.853 2.486 0.512
H -2.050 -4.630 0.023
C -0.700 0.125 0.097
C -1.478 0.194 -3.572
H 2.899 2.700 2.746
H -0.994 1.144 0.352
C -1.203 2.003 -4.857
C -2.356 -4.822 -1.003
H -3.346 -5.269 -1.018
C 2.644 -1.846 0.579
H -1.300 -2.601 -0.398
H 3.253 -1.127 0.036
H -0.404 3.768 -3.937
O -2.872 -3.559 -2.966
H 2.797 -2.848 0.190
C 1.281 2.234 1.409
N -1.814 -1.091 -3.240
C 0.797 -0.045 0.378
O 0.346 -2.394 0.605
C -2.378 -3.576 -1.849
C 1.097 1.081 4.106
N -1.791 -2.486 -1.275
H -1.265 -0.536 0.756
C -0.701 2.741 -3.779
H 0.255 2.571 1.239
H -2.268 -1.788 -3.810
H 0.528 0.818 4.998
C 1.301 0.720 1.622
H 2.958 -1.834 1.624
C -0.993 0.828 -2.400
H 1.807 4.044 2.461
H -1.288 2.463 -5.832
C -0.589 2.156 -2.524
H -0.518 0.617 2.768
H 0.048 2.932 3.802
H 2.350 0.444 1.777
C -1.071 -0.121 -1.330
H 1.513 3.100 4.755

**CC[C@H](C[C@@H](C(=O)OC)c1nn[nH]c1OC)c1nnncc1O, C13H18N6O4**

Harmonic vibrations (cm^-1): 26, 35, 38, 62, 63, 64, 76, 90, 107, 120, 143, 145, 159, 166, 175, 187, 209, 241, 253, 254, 281, 298, 344, 347, 370, 410, 433, 467, 496, 508, 524, 539, 578, 600, 618, 631, 657, 702, 711, 721, 737, 770, 803, 824, 844, 863, 910, 918, 947, 977, 989, 1016, 1018, 1043, 1053, 1074, 1094, 1102, 1111, 1128, 1133, 1178, 1183, 1184, 1187, 1216, 1222, 1232, 1259, 1261, 1278, 1298, 1300, 1310, 1325, 1329, 1359, 1374, 1382, 1392, 1395, 1411, 1422, 1423, 1477, 1480, 1486, 1496, 1496, 1506, 1507, 1508, 1512, 1517, 1528, 1581, 1614, 1659, 1796, 3034, 3039, 3048, 3055, 3068, 3075, 3076, 3094, 3106, 3114, 3120, 3134, 3154, 3174, 3181, 3201, 3624, 3654
Zero-point energy: 204.8 kcal/mol
Entropy at 298.15 K (vibrations below 60 cm^-1 counted as 60): 661.2 J/(mol K)
Rotational constants (GHz): 0.335, 0.267, 0.205

41
CC[C@H](C[C@@H](C(=O)OC)c1nn[nH]c1OC)c1nnncc1O C13H18N6O4
H 1.243 -2.507 -3.387
H 0.073 0.321 2.749
C 0.432 -0.993 -2.097
N 3.063 -0.500 -1.588
H 1.326 -3.992 0.857
C 0.830 0.055 -1.268
C 0.006 2.383 -1.423
C -0.053 -1.209 1.311
H -1.277 1.858 -3.088
H -0.688 3.092 -0.967
H -1.146 0.690 -0.807
O -0.852 -1.310 -2.356
C 2.812 -0.726 2.345
C -3.992 0.902 1.359
H -0.342 2.221 1.118
H 1.200 1.397 0.971
H 2.941 -0.386 1.319
H -0.232 3.247 -3.390
O -2.376 -0.291 3.028
O -2.576 0.892 1.134
N 2.741 -1.457 -2.439
H 1.016 2.769 -1.262
H -1.324 -1.341 -1.506
H -4.413 1.459 0.529
H -4.220 1.386 2.305
N 2.131 0.257 -1.035
C -0.283 2.270 -2.913
H 3.775 -0.932 2.796
C -0.383 0.179 1.769
H 2.289 0.026 2.932
O 2.098 -1.973 2.374
H 0.438 1.622 -3.413
C 0.125 1.280 0.826
C 1.455 -1.705 -2.695
C -0.128 1.053 -0.666
N -0.864 -1.886 0.446
N -0.373 -3.069 0.201
C -1.878 0.222 2.061
H -4.372 -0.115 1.376
N 0.768 -3.156 0.892
C 1.011 -2.034 1.602

**CC(=O)C=C=Cc1ccc(C(F)(F)F)cc1, C12H9F3O**

Harmonic vibrations (cm^-1): 6, 30, 37, 45, 79, 104, 129, 159, 184, 262, 279, 322, 357, 403, 409, 416, 453, 499, 528, 564, 584, 596, 607, 643, 676, 737, 770, 785, 805, 843, 854, 864, 907, 978, 994, 1011, 1036, 1046, 1079, 1095, 1130, 1179, 1203, 1208, 1221, 1258, 1273, 1328, 1343, 1358, 1399, 1413, 1463, 1471, 1482, 1559, 1626, 1666, 1748, 1994, 3048, 3118, 3151, 3169, 3169, 3185, 3186, 3212, 3213
Zero-point energy: 112.9 kcal/mol
Entropy at 298.15 K (vibrations below 60 cm^-1 counted as 60): 518.7 J/(mol K)
Rotational constants (GHz): 1.410, 0.185, 0.176

25
CC(=O)C=C=Cc1ccc(C(F)(F)F)cc1 C12H9F3O
C -2.901 -3.047 0.981
H -2.918 -0.527 0.001
F -3.098 -2.870 2.296
H 2.669 2.803 0.920
C 0.453 -0.735 -0.355
H 1.422 2.744 -2.715
C 0.629 -2.042 0.102
C -0.457 -2.799 0.521
C -0.837 -0.196 -0.386
C 1.641 3.674 -0.744
H 1.622 -2.469 0.125
C 1.778 3.400 0.730
C 1.537 2.506 -1.664
H 1.840 4.343 1.263
C -1.923 -0.946 0.032
C 1.626 0.036 -0.789
H 0.923 2.825 1.085
H -0.985 0.813 -0.747
C 1.585 1.265 -1.246
H 2.592 -0.454 -0.723
O 1.609 4.798 -1.198
F -4.038 -2.700 0.369
H -0.313 -3.812 0.868
C -1.732 -2.250 0.485
F -2.727 -4.359 0.789